Computed bonds broken and formed (gas phase, 298.15 K, bond dissociation enthalpies in kJ/mol, ±2 kJ/mol)

CC(=O)Oc1ccnc(CN)n1 + ammonia, N → acetamide, CC(N)=O + NCc1nccc(O)n1
Broken: C-O in CC(=O)Oc1ccnc(CN)n1 354.1, N-H in ammonia, N 448.6
Formed: C-N in acetamide, CC(N)=O 410.2, O-H in NCc1nccc(O)n1 429.7
ΔH = 802.7 - 839.9 = -37.2 kJ/mol